## Geometry (computed, isolated molecules, Å, at the energy minimum)

46
C14H28N2OS
C 1.46 -0.23 -1.58
H 2.73 -0.05 0.14
C -1.00 2.23 1.00
H -1.51 -0.52 2.08
C 0.81 0.65 0.80
H -0.08 1.69 -0.79
H 1.92 2.37 0.10
H -1.52 1.81 1.86
H 0.27 0.87 2.87
H 0.30 3.17 2.51
C 1.85 -0.54 2.82
H -0.64 -1.24 3.43
C 0.22 -1.00 -2.10
N 1.16 -3.20 -1.66
H 1.53 -1.31 0.25
H -1.70 2.89 0.49
C 1.46 2.03 1.03
C -1.47 0.13 -0.51
H -1.56 -0.78 0.08
H -0.17 -2.27 -0.54
H 1.70 -0.78 3.87
H -3.92 0.61 -2.25
H 2.34 -0.67 -2.05
C -0.56 -0.97 2.37
C 1.68 -0.28 -0.07
C -1.10 -0.24 -1.95
H 0.38 3.93 0.93
H -2.46 0.60 -0.52
H 1.43 0.80 -1.95
H -4.37 -0.32 -3.68
H 0.37 -1.14 -3.17
C -3.54 0.12 -3.15
H 2.25 2.00 1.78
N 0.04 -2.33 -1.53
C 0.57 0.04 2.22
S -2.40 -1.22 -2.75
H -1.01 0.69 -2.53
C -0.47 1.13 0.08
H 0.23 -2.71 1.98
H -3.06 0.86 -3.79
H 2.16 -1.46 2.31
H 2.69 0.15 2.76
H 1.09 -3.64 -2.57
O -0.43 -2.14 1.58
C 0.29 2.97 1.44
H 2.04 -2.70 -1.63

Structure: CS[C@H]1C[C@H]2CCC[C@]2([C@H](C)CO)CC[C@H]1NN